Conformers (computed, isolated molecules, atoms numbered as in the SMILES, hydrogens last, ±0.4 kJ/mol)

P/C=C/C1CCC1:

| conformer | shape | energy above the lowest (kJ/mol) |
| --- | --- | --- |
| 1 | H8-P1-C2-C3 -18°; C2-C3-C4-C5 127° | 0.00 |
| 2 | H8-P1-C2-C3 112°; C2-C3-C4-C5 11° | 1.31 |
| 3 | H8-P1-C2-C3 112°; C2-C3-C4-C5 133° | 4.24 |

P/C=C\C1CCC1:

| conformer | shape | energy above the lowest (kJ/mol) |
| --- | --- | --- |
| 1 | H8-P1-C2-C3 146°; C2-C3-C4-C5 135° | 0.00 |
| 2 | H8-P1-C2-C3 147°; C2-C3-C4-C5 -124° | 4.36 |
| 3 | H8-P1-C2-C3 -70°; C2-C3-C4-C5 -127° | 5.08 |
| 4 | H8-P1-C2-C3 -37°; C2-C3-C4-C5 -168° | 5.94 |
| 5 | H8-P1-C2-C3 -127°; C2-C3-C4-C5 -56° | 10.82 |

COC(=O)CC#CCCN:

| conformer | shape | energy above the lowest (kJ/mol) |
| --- | --- | --- |
| 1 | C1-O2-C3-O4 0°; O2-C3-C5-C6 180°; C7-C8-C9-N10 -56°; C8-C9-N10-H20 -59° | 0.00 |
| 2 | C1-O2-C3-O4 0°; O2-C3-C5-C6 -11°; C7-C8-C9-N10 -56°; C8-C9-N10-H20 -62° | 2.49 |
| 3 | C1-O2-C3-O4 0°; O2-C3-C5-C6 -178°; C7-C8-C9-N10 -63°; C8-C9-N10-H20 62° | 6.14 |
| 4 | C1-O2-C3-O4 -2°; O2-C3-C5-C6 -61°; C7-C8-C9-N10 -63°; C8-C9-N10-H20 178° | 6.25 |
| 5 | C1-O2-C3-O4 -2°; O2-C3-C5-C6 -69°; C7-C8-C9-N10 60°; C8-C9-N10-H20 61° | 6.67 |

C=C[C@H]([SiH3])S/C=C\Br:

| conformer | shape | energy above the lowest (kJ/mol) |
| --- | --- | --- |
| 1 | C1-C2-C3-Si4 -115°; C2-C3-S5-C6 -59°; C3-S5-C6-C7 -176° | 0.00 |
| 2 | C1-C2-C3-Si4 8°; C2-C3-S5-C6 61°; C3-S5-C6-C7 175° | 4.43 |
| 3 | C1-C2-C3-Si4 -113°; C2-C3-S5-C6 -172°; C3-S5-C6-C7 -171° | 8.19 |
| 4 | C1-C2-C3-Si4 106°; C2-C3-S5-C6 -167°; C3-S5-C6-C7 -173° | 8.49 |
| 5 | C1-C2-C3-Si4 -106°; C2-C3-S5-C6 66°; C3-S5-C6-C7 -179° | 8.51 |